# Geometry, computed (isolated molecules, Å, at the energy minimum)

19
C8H8N2O
C 1.840 0.735 0.233
C 0.519 0.450 -0.034
H -2.732 1.540 -2.664
N -0.434 1.242 -0.675
C 1.326 -3.719 2.089
H 1.317 -4.687 2.523
C 2.366 -0.398 0.901
H -0.691 -1.199 0.345
H -0.122 2.145 -0.981
H 2.358 1.644 -0.021
C -1.728 0.888 -0.916
H 3.370 -0.529 1.262
C -2.547 1.911 -1.658
H -3.506 2.013 -1.158
O -2.191 -0.188 -0.572
C 1.343 -2.616 1.595
N 0.225 -0.788 0.435
C 1.353 -1.327 1.016
H -2.063 2.883 -1.721
SMILES: C#Cc1ccc(NC(C)=O)[nH]1